Electron affinities of radicals, computed (isolated molecules, 298.15 K, ±1.9 kJ/mol)

radical	anion	electron affinity (kJ/mol)
CSC(=O)[CH]C(C)C	CSC(=O)[CH-]C(C)C	190
[O]CCC=CB(O)O	[O-]CCC=CB(O)O	208
[O]B(O)C=CCCO	[O-]B(O)C=CCCO	344